**Conformers, calculated (gas phase, atoms numbered as in the SMILES, hydrogens last, ±0.1 kcal/mol)**

**c1cncc(O[C@@H]2CC[C@@H]3CCCC[C@@H]3C2)c1**

| conformer | shape | energy above the lowest (kcal/mol) |
| --- | --- | --- |
| 1 | C4-C5-O6-C7 5°; C5-O6-C7-C8 -164° | 0.00 |
| 2 | C4-C5-O6-C7 175°; C5-O6-C7-C8 -75° | 0.12 |
| 3 | C4-C5-O6-C7 4°; C5-O6-C7-C8 -162° | 0.28 |
| 4 | C4-C5-O6-C7 177°; C5-O6-C7-C8 -76° | 0.47 |

**c1cncc(O[C@@H]2CC[C@H]3CCCC[C@@H]3C2)c1**

| conformer | shape | energy above the lowest (kcal/mol) |
| --- | --- | --- |
| 1 | C4-C5-O6-C7 4°; C5-O6-C7-C8 -163°; O6 on C7 equatorial; C11 on C10 equatorial; C14 on C15 equatorial; C9 on C10 equatorial; C16 on C15 equatorial | 0.00 |
| 2 | C4-C5-O6-C7 -179°; C5-O6-C7-C8 -161°; O6 on C7 equatorial; C11 on C10 equatorial; C14 on C15 equatorial; C9 on C10 equatorial; C16 on C15 equatorial | 0.07 |
| 3 | C4-C5-O6-C7 177°; C5-O6-C7-C8 -77°; O6 on C7 equatorial; C11 on C10 equatorial; C14 on C15 equatorial; C9 on C10 equatorial; C16 on C15 equatorial | 0.12 |